**Computed electron affinities of radicals (gas phase, 298.15 K, from a machine-learned potential, ±0.5 kcal/mol)**

radical	anion	electron affinity (kcal/mol)
OCCC1CCS[N]1	OCCC1CCS[N-]1	28.4
OCCC1C[N]COC1	OCCC1C[N-]COC1	38.7
[O]CCC1Cc2cccnc2C1	[O-]CCC1Cc2cccnc2C1	48.5
[O]CCC1COC1	[O-]CCC1COC1	49.0
[O]CCC1CNCOC1	[O-]CCC1CNCOC1	50.9
[O]CCC1CSC2NCCC12	[O-]CCC1CSC2NCCC12	51.1
[O]CCC1CCSN1	[O-]CCC1CCSN1	51.3